## Isomers (computed, gas phase, 298.15 K, ±0.015 eV)

### C11H13N3OS

| isomer | ΔH relative to the lowest isomer listed (eV) |
| --- | --- |
| CN[C@@H]1[C@H](CO)Sc2ccncc2[C@H]1C#N | 0.000 |
| CN[C@@H]1[C@@H](CO)Sc2ccncc2[C@@H]1C#N | 0.012 |
| CN[C@@H]1[C@H](C#N)c2cnccc2S[C@@H]1CO | 0.075 |
| CN[C@H]1[C@H](C#N)c2cnccc2S[C@@H]1CO | 0.088 |

### C8H9N

| isomer | ΔH relative to the lowest isomer listed (eV) |
| --- | --- |
| Cc1ccc(C=N)cc1 | 0.000 |
| N=CCc1ccccc1 | 0.212 |
| C#CC/C=N/CCC#C | 3.912 |